Distorted molecules: computed positions (Å) and forces (eV/Å, ±0.009); atoms in the order of the SMILES, hydrogens last

**O=C(O)C[SiH2]CF**

Energy above the relaxed shape: 0.992 eV

atom x y z Fx Fy Fz
O1 -1.986 0.560 -0.468 0.027 0.004 0.015
C2 -1.501 0.371 0.620 -0.055 -0.064 -0.058
O3 -2.203 -0.171 1.637 0.048 0.016 0.005
C4 -0.081 0.640 0.987 0.142 0.036 0.079
Si5 1.042 -0.613 0.141 2.604 0.165 1.187
C6 1.123 -0.194 -1.691 0.224 0.087 -0.006
F7 1.707 1.075 -1.824 -0.054 -0.053 -0.020
H8 -3.086 -0.346 1.288 -0.023 -0.001 -0.005
H9 0.055 0.616 2.066 0.002 0.007 -0.015
H10 0.197 1.621 0.602 0.009 -0.012 0.009
H11 2.794 -0.510 0.908 -2.978 -0.179 -1.303
H12 0.490 -1.972 0.306 0.101 0.006 0.039
H13 0.127 -0.149 -2.132 -0.043 -0.012 0.053
H14 1.726 -0.901 -2.261 -0.005 0.001 0.019

Bond to hydrogen, length, relaxed length, force on H away from its neighbour:
O3–H8 0.965 0.965 0.023
C4–H9 1.088 1.088 -0.015
C4–H10 1.090 1.090 -0.012
Si5–H11 1.915 1.474 -3.256
Si5–H12 1.476 1.476 -0.039
C6–H13 1.090 1.090 0.017
C6–H14 1.090 1.090 -0.013

**C=CCC1=C[C@@H]1O**

Energy above the relaxed shape: 1.764 eV

atom x y z Fx Fy Fz
C1 0.181 1.062 -2.640 9.754 2.892 4.829
C2 0.874 0.581 -1.467 -6.301 -0.298 -4.491
C3 0.138 -0.549 -0.807 -0.695 -2.503 3.403
C4 -0.361 -0.240 0.699 1.862 -1.126 -5.655
C5 -0.448 0.682 1.560 1.134 4.294 2.559
C6 -0.854 -0.647 1.976 -0.887 -1.553 1.509
O7 -0.040 -1.477 2.790 -0.302 0.123 0.158
H8 -0.623 0.617 -2.881 -5.583 -2.851 -2.066
H9 0.729 1.842 -3.231 -1.175 -0.770 0.411
H10 1.690 0.981 -1.002 2.097 0.973 0.730
H11 0.853 -1.478 -0.710 -1.446 1.524 -0.189
H12 -0.886 -0.937 -1.178 1.978 0.833 -0.566
H13 -0.084 1.705 1.892 -0.839 -1.546 -0.524
H14 -1.890 -0.903 2.193 0.142 -0.013 -0.114
H15 0.844 -1.117 2.753 0.260 0.021 0.006

Bond to hydrogen, length, relaxed length, force on H away from its neighbour:
C1–H8 0.950 1.082 6.584
C1–H9 1.122 1.080 -1.326
C2–H10 1.021 1.084 2.390
C3–H11 1.176 1.094 -2.098
C3–H12 1.156 1.092 -1.850
C5–H13 1.135 1.075 -1.815
C6–H14 1.089 1.083 -0.155
O7–H15 0.955 0.961 0.248

**CC(=O)CCC=C=CCC(=O)O**

Energy above the relaxed shape: 0.593 eV

atom x y z Fx Fy Fz
C1 -2.239 0.756 0.087 -1.350 0.162 1.803
C2 -1.326 0.063 -0.833 -2.868 -3.316 3.601
O3 -0.621 0.595 -1.563 3.872 3.326 -4.230
C4 -1.342 -1.439 -0.730 -1.284 -1.603 -0.218
C5 -0.280 -2.171 -1.542 0.025 1.636 0.179
C6 1.087 -2.020 -0.954 -0.452 0.697 0.705
C7 1.371 -1.213 0.041 -0.250 -1.128 -0.750
C8 1.627 -0.387 0.997 0.810 2.089 0.298
C9 2.003 1.084 0.663 -2.758 -0.730 0.160
C10 1.040 2.073 1.389 3.372 -1.847 -1.867
O11 0.191 1.762 2.129 -2.627 -0.577 1.934
O12 1.398 3.300 1.109 0.118 1.622 -0.382
H13 -3.229 0.267 0.155 0.481 0.130 -0.186
H14 -2.389 1.799 -0.130 0.093 0.344 -0.402
H15 -1.839 0.725 1.122 0.017 -0.153 -0.563
H16 -1.311 -1.797 0.312 0.043 0.429 -0.164
H17 -2.359 -1.781 -1.086 0.841 0.412 0.248
H18 -0.530 -3.196 -1.611 -0.270 -1.130 -0.157
H19 -0.241 -1.745 -2.548 -0.113 -0.141 -0.028
H20 1.864 -2.569 -1.405 0.928 -0.579 -0.476
H21 1.648 -0.670 2.042 -0.141 -0.070 -0.052
H22 1.861 1.282 -0.404 0.247 -0.179 0.118
H23 2.986 1.314 0.952 1.338 0.330 0.329
H24 0.780 3.877 1.567 -0.071 0.278 0.102

Bond to hydrogen, length, relaxed length, force on H away from its neighbour:
C1–H13 1.106 1.089 -0.499
C1–H14 1.076 1.085 0.402
C1–H15 1.110 1.091 -0.515
C4–H16 1.102 1.092 -0.293
C4–H17 1.130 1.093 -0.959
C5–H18 1.057 1.092 1.170
C5–H19 1.093 1.092 -0.033
C6–H20 1.053 1.085 1.191
C8–H21 1.083 1.083 -0.035
C9–H22 1.094 1.089 -0.179
C9–H23 1.050 1.092 1.415
O12–H24 0.962 0.964 0.261